## Electron affinities of radicals (computed, isolated molecules, 298.15 K, machine-learned potential, ±3 kJ/mol)

radical: anion | electron affinity (kJ/mol)
CSc1ncnnc1P(CCSC1=N[N]N=C1)C(O)F: CSc1ncnnc1P(CCSc1cn[n-]n1)C(O)F | 369.1
CSc1ncsc1C[N]c1nsc(N(C)C)c1Sc1cnoc1: CSc1ncsc1C[N-]c1nsc(N(C)C)c1Sc1cnoc1 | 264.6
CSc1nn(C([NH])=O)c(C(=O)Oc2ccccc2)c1S: CSc1nn(C([NH-])=O)c(C(=O)Oc2ccccc2)c1S | 373.9
CSc1nn(C(N)=O)c(C(=O)Oc2ccccc2)c1[S]: CSc1nn(C(N)=O)c(C(=O)Oc2ccccc2)c1[S-] | 269.9
CSc1nnc(C#C[NH])o1: CSc1nnc(C#C[NH-])o1 | 247.3